**Bond strengths, calculated (gas phase, 298.15 K, some bonds left out, ±0.5 kcal/mol)**

COC(=O)COCOCSC:

bond: radicals formed | bond dissociation enthalpy (kcal/mol)
C-O: methyl radical, [CH3] + CSCOCOCC([O])=O | 87.1
C-O: methoxy radical, C[O] + CSCOCOC[C]=O | 100.0
C-C: CO[C]=O + [CH2]OCOCSC | 87.7
C-O: [CH2]C(=O)OC + CSCOC[O] | 77.4
C-O: COC(=O)C[O] + [CH2]OCSC | 90.0
C-O: [CH2]OCC(=O)OC + CSC[O] | 88.0
C-O: COC(=O)COC[O] + [CH2]SC | 76.6
C-S: [CH2]OCOCC(=O)OC + C[S] | 72.2
C-S: COC(=O)COCOC[S] + methyl radical, [CH3] | 72.5
C-H: COC(=O)[CH]OCOCSC + hydrogen atom, [H] | 88.9
C-H: COC(=O)CO[CH]OCSC + hydrogen atom, [H] | 98.2
C-H: COC(=O)COCO[CH]SC + hydrogen atom, [H] | 94.2
C-H: [CH2]SCOCOCC(=O)OC + hydrogen atom, [H] | 93.5

COCCOCOCC(=O)O:

C-O: methyl radical, [CH3] + [O]CCOCOCC(=O)O | 84.9
C-O: methoxy radical, C[O] + [CH2]COCOCC(=O)O | 85.4
C-C: [CH2]OC + [CH2]OCOCC(=O)O | 83.8
C-O: [CH2]COC + [O]COCC(=O)O | 84.4
C-O: COCC[O] + [CH2]OCC(=O)O | 89.9
C-O: [CH2]OCCOC + [O]CC(=O)O | 90.3
C-O: COCCOC[O] + [CH2]C(=O)O | 79.1
C-C: [CH2]OCOCCOC + O=[C]O | 88.0
C-O: COCCOCOC[C]=O + hydroxyl radical, [OH] | 107.6
C-H: [CH2]OCCOCOCC(=O)O + hydrogen atom, [H] | 96.3
C-H: CO[CH]COCOCC(=O)O + hydrogen atom, [H] | 93.6
C-H: COC[CH]OCOCC(=O)O + hydrogen atom, [H] | 97.5
C-H: COCCO[CH]OCC(=O)O + hydrogen atom, [H] | 98.5
C-H: COCCOCO[CH]C(=O)O + hydrogen atom, [H] | 88.0
O-H: COCCOCOCC([O])=O + hydrogen atom, [H] | 109.9

COCCOCOCC(C)=O:

C-O: methyl radical, [CH3] + CC(=O)COCOCC[O] | 85.3
C-O: methoxy radical, C[O] + [CH2]COCOCC(C)=O | 87.8
C-C: [CH2]OC + [CH2]OCOCC(C)=O | 85.7
C-O: [CH2]COC + CC(=O)COC[O] | 86.3
C-O: COCC[O] + [CH2]OCC(C)=O | 90.7
C-O: [CH2]OCCOC + CC(=O)C[O] | 90.0
C-O: COCCOC[O] + [CH2]C(C)=O | 79.8
C-C: [CH2]OCOCCOC + acetyl radical, C[C]=O | 81.4
C-C: COCCOCOC[C]=O + methyl radical, [CH3] | 85.4
C-H: [CH2]OCCOCOCC(C)=O + hydrogen atom, [H] | 97.3
C-H: CO[CH]COCOCC(C)=O + hydrogen atom, [H] | 94.9
C-H: COC[CH]OCOCC(C)=O + hydrogen atom, [H] | 96.5
C-H: COCCO[CH]OCC(C)=O + hydrogen atom, [H] | 98.3
C-H: COCCOCO[CH]C(C)=O + hydrogen atom, [H] | 86.1
C-H: [CH2]C(=O)COCOCCOC + hydrogen atom, [H] | 98.1

COCCOCOCC(F)F:

C-O: methyl radical, [CH3] + [O]CCOCOCC(F)F | 83.8
C-O: methoxy radical, C[O] + [CH2]COCOCC(F)F | 85.2
C-C: [CH2]OC + [CH2]OCOCC(F)F | 83.8
C-O: [CH2]COC + [O]COCC(F)F | 85.0
C-O: COCC[O] + [CH2]OCC(F)F | 89.2
C-O: [CH2]OCCOC + [O]CC(F)F | 89.7
C-O: COCCOC[O] + [CH2]C(F)F | 85.3
C-C: [CH2]OCOCCOC + F[CH]F | 91.2
C-F: COCCOCOC[CH]F + fluorine atom, [F] | 120.9
C-H: [CH2]OCCOCOCC(F)F + hydrogen atom, [H] | 96.3
C-H: CO[CH]COCOCC(F)F + hydrogen atom, [H] | 94.4
C-H: COC[CH]OCOCC(F)F + hydrogen atom, [H] | 96.0
C-H: COCCO[CH]OCC(F)F + hydrogen atom, [H] | 98.4
C-H: COCCOCO[CH]C(F)F + hydrogen atom, [H] | 95.9
C-H: COCCOCOC[C](F)F + hydrogen atom, [H] | 101.9